Calculated bonds broken and formed (isolated molecules, 298.15 K, bond dissociation enthalpies in kJ/mol, ±2 kJ/mol)

CC(Br)C1CC1 + [H][H] → C1CC1 + CCBr
Broken: C-C in CC(Br)C1CC1 412.9, H-H in [H][H] 435.4
Formed: C-H in C1CC1 454.7, C-H in CCBr 412.7
ΔH = 848.3 - 867.4 = -19.1 kJ/mol

C=CC=Nc1cccs1 + CCl → CC=Nc1cccs1 + C=CCl
Broken: C-C in C=CC=Nc1cccs1 436.9, C-Cl in CCl 349.7
Formed: C-C in CC=Nc1cccs1 379.2, C-Cl in C=CCl 396.0
ΔH = 786.6 - 775.2 = 11.4 kJ/mol